**Bonds broken and formed, calculated (gas phase, 298.15 K, bond dissociation enthalpies in kcal/mol, machine-learned potential, ±0.5 kcal/mol)**

CN(C)c1nc([N+](=O)[O-])co1 + S (hydrogen sulfide) → O=[N+]([O-])c1coc(S)n1 + CNC (dimethylamine); broken C-N in CN(C)c1nc([N+](=O)[O-])co1 111.7, S-H in S (hydrogen sulfide) 90.9; formed C-S in O=[N+]([O-])c1coc(S)n1 95.3, N-H in CNC (dimethylamine) 93.8; ΔH 202.6 - 189.1 = 13.5 kcal/mol

N=Cc1ccc(N)cc1 + CCl (chloromethane) → CN (methylamine) + N=Cc1ccc(Cl)cc1; broken N-C in N=Cc1ccc(N)cc1 105.2, C-Cl in CCl (chloromethane) 83.6; formed N-C in CN (methylamine) 84.2, C-Cl in N=Cc1ccc(Cl)cc1 97.0; ΔH 188.8 - 181.2 = 7.6 kcal/mol